Calculated reaction energies (gas phase, 298.15 K, ±0.04 eV)

reaction	ΔH (eV)
O=[N+]([O-])c1ccsc1CC(Br)c1ccc(F)cc1 + water (O) ⇌ Fc1ccc(C(Br)Cc2cccs2)cc1 + nitric acid (O[N+](=O)[O-])	1.280